## Tautomers, computed (isolated molecules, 298.15 K, from a machine-learned potential, ±0.6 kcal/mol)

tautomer A                    tautomer B                ΔH (A to B) (kcal/mol)  ΔG (A to B) (kcal/mol)
CC(O)=Nc1ncccc1C(N)=O         CC(=O)Nc1ncccc1C(N)=O     0.3                     0.0
CC(=O)N=c1[nH]cccc1C(=N)O     CC(=O)Nc1ncccc1C(N)=O     -10.7                   -11.1
CC(=O)Nc1ncccc1C(=N)O         CC(=O)Nc1ncccc1C(N)=O     -13.2                   -13.2
C=C(O)N=c1[nH]cccc1C(N)=O     CC(=O)Nc1ncccc1C(N)=O     -27.0                   -27.4
CC(O)=Nc1ncccc1CN             CC(=O)Nc1ncccc1CN         -3.5                    -3.7
C=C(O)N=c1[nH]cccc1CN         CC(=O)Nc1ncccc1CN         -30.9                   -31.2
C=C(O)Nc1ncccc1CN             CC(=O)Nc1ncccc1CN         -17.1                   -17.7
CC(=O)N=c1[nH]cccc1CN         CC(=O)Nc1ncccc1CN         -4.8                    -4.7
CC(O)=Nc1ncccc1CO             CC(=O)Nc1ncccc1CO         -2.9                    -3.5
C=C(O)N=c1[nH]cccc1CO         CC(=O)Nc1ncccc1CO         -30.0                   -30.5
C=C(O)Nc1ncccc1CO             CC(=O)Nc1ncccc1CO         -19.2                   -19.8
CC(=O)N=c1[nH]cccc1CO         CC(=O)Nc1ncccc1CO         -3.8                    -4.0
CC(O)=Nc1ncccc1Cc1ccccc1      CC(=O)Nc1ncccc1Cc1ccccc1  -3.5                    -3.6
CC(=O)N=c1[nH]cccc1Cc1ccccc1  CC(=O)Nc1ncccc1Cc1ccccc1  -4.5                    -4.2
C=C(O)N=c1[nH]cccc1Cc1ccccc1  CC(=O)Nc1ncccc1Cc1ccccc1  -30.9                   -31.0
C=C(O)Nc1ncccc1Cc1ccccc1      CC(=O)Nc1ncccc1Cc1ccccc1  -18.1                   -18.6